Vibrations (computed, gas phase, harmonic):

N#Cc1cccc(NC(=O)CCO)c1, C10H10N2O2:

Frequencies (harmonic, cm-1): 28, 55, 67, 91, 142, 150, 191, 216, 264, 310, 320, 346, 387, 454, 464, 484, 522, 560, 620, 643, 687, 698, 723, 768, 812, 874, 890, 916, 935, 936, 1008, 1009, 1029, 1067, 1103, 1112, 1176, 1188, 1195, 1254, 1276, 1287, 1315, 1341, 1350, 1379, 1446, 1454, 1463, 1527, 1529, 1601, 1640, 1657, 1758, 2281, 3029, 3057, 3080, 3134, 3186, 3198, 3219, 3256, 3536, 3854
Zero-point energy: 118.0 kcal/mol
Entropy at 298.15 K (vibrations below 60 cm^-1 counted as 60): 476.3 J/(mol K)
Rotational constants (GHz): 1.231, 0.372, 0.290

N#Cc1cccc(NC(=O)CO)c1, C9H8N2O2:

Frequencies (harmonic, cm-1): 31, 54, 78, 100, 142, 160, 170, 250, 251, 327, 386, 464, 477, 489, 526, 565, 581, 623, 659, 674, 699, 776, 813, 889, 911, 938, 998, 1009, 1018, 1038, 1100, 1113, 1174, 1188, 1195, 1261, 1282, 1292, 1340, 1349, 1438, 1452, 1503, 1528, 1593, 1636, 1658, 1765, 2282, 3047, 3096, 3188, 3200, 3219, 3254, 3596, 3875
Zero-point energy: 99.7 kcal/mol
Entropy at 298.15 K (vibrations below 60 cm^-1 counted as 60): 459.0 J/(mol K)
Rotational constants (GHz): 1.657, 0.414, 0.332

N#Cc1cccc(NC(=O)CS)c1, C9H8N2OS:

Frequencies (harmonic, cm-1): 27, 57, 75, 92, 142, 152, 216, 246, 292, 324, 386, 412, 464, 476, 487, 558, 566, 621, 665, 676, 700, 763, 782, 813, 820, 889, 919, 938, 1002, 1009, 1014, 1020, 1113, 1181, 1191, 1212, 1254, 1277, 1284, 1338, 1349, 1443, 1449, 1527, 1587, 1635, 1658, 1753, 2282, 2702, 3080, 3148, 3187, 3201, 3219, 3256, 3555
Zero-point energy: 96.5 kcal/mol
Entropy at 298.15 K (vibrations below 60 cm^-1 counted as 60): 464.1 J/(mol K)
Rotational constants (GHz): 1.287, 0.349, 0.276

N#Cc1cccc(NC(=O)C[N+](=O)[O-])c1, C9H7N3O3:

Frequencies (harmonic, cm-1): 25, 40, 60, 78, 95, 142, 152, 216, 256, 317, 354, 385, 445, 464, 476, 498, 559, 592, 618, 627, 689, 698, 707, 750, 814, 826, 893, 910, 940, 953, 1002, 1008, 1009, 1022, 1115, 1182, 1193, 1213, 1269, 1283, 1330, 1338, 1349, 1406, 1449, 1464, 1527, 1593, 1619, 1640, 1661, 1766, 2284, 3104, 3188, 3202, 3207, 3220, 3257, 3549
Zero-point energy: 98.7 kcal/mol
Entropy at 298.15 K (vibrations below 60 cm^-1 counted as 60): 483.3 J/(mol K)
Rotational constants (GHz): 1.156, 0.304, 0.247

NC(=O)CC(=O)Nc1cccc(C(F)(F)F)c1, C10H9F3N2O2:

Frequencies (harmonic, cm-1): 5, 26, 36, 65, 71, 95, 130, 166, 224, 254, 262, 278, 328, 337, 366, 407, 435, 462, 491, 531, 556, 583, 589, 629, 654, 664, 685, 710, 742, 769, 809, 817, 885, 901, 924, 938, 966, 998, 1007, 1016, 1096, 1100, 1122, 1178, 1191, 1199, 1211, 1252, 1277, 1290, 1343, 1351, 1368, 1419, 1465, 1468, 1536, 1614, 1633, 1652, 1668, 1740, 1764, 3061, 3139, 3191, 3198, 3221, 3255, 3465, 3608, 3752
Zero-point energy: 118.1 kcal/mol
Entropy at 298.15 K (vibrations below 60 cm^-1 counted as 60): 529.4 J/(mol K)
Rotational constants (GHz): 0.864, 0.219, 0.182

NC(=O)CC(=O)Nc1cccc(C(N)=O)c1, C10H11N3O3:

Frequencies (harmonic, cm-1): 39, 51, 72, 84, 107, 128, 167, 199, 214, 276, 345, 368, 390, 421, 430, 462, 480, 496, 509, 513, 554, 563, 613, 630, 641, 662, 689, 707, 720, 765, 783, 828, 894, 919, 927, 941, 977, 988, 1006, 1020, 1094, 1114, 1128, 1150, 1178, 1180, 1256, 1288, 1310, 1347, 1380, 1398, 1413, 1451, 1480, 1481, 1537, 1631, 1640, 1650, 1664, 1730, 1746, 1755, 3086, 3175, 3186, 3203, 3218, 3219, 3530, 3552, 3596, 3693, 3705
Zero-point energy: 132.6 kcal/mol
Entropy at 298.15 K (vibrations below 60 cm^-1 counted as 60): 502.3 J/(mol K)
Rotational constants (GHz): 0.778, 0.404, 0.277